**Conformers, computed (gas phase, atoms numbered as in the SMILES, hydrogens last, ±0.004 eV)**

C=CC/C=C\C(=O)C[N+](=O)[O-]:

| conformer | shape | relative energy (eV) |
| --- | --- | --- |
| 1 | C1-C2-C3-C4 -114°; C2-C3-C4-C5 -129°; C4-C5-C6-O7 -21°; C5-C6-C8-N9 -27°; C6-C8-N9-O10 -76° | 0.000 |
| 2 | C1-C2-C3-C4 15°; C2-C3-C4-C5 -123°; C4-C5-C6-O7 -21°; C5-C6-C8-N9 -30°; C6-C8-N9-O10 105° | 0.003 |

NC[C@H](CC(F)(F)F)c1cccs1:

| conformer | shape | relative energy (eV) |
| --- | --- | --- |
| 1 | H14-N1-C2-C3 -63°; N1-C2-C3-C4 -174°; C2-C3-C4-C5 169°; C3-C4-C5-F6 -54°; C2-C3-C9-C10 -116° | 0.000 |
| 2 | H14-N1-C2-C3 -67°; N1-C2-C3-C4 -178°; C2-C3-C4-C5 68°; C3-C4-C5-F6 50°; C2-C3-C9-C10 -116° | 0.004 |
| 3 | H14-N1-C2-C3 168°; N1-C2-C3-C4 -62°; C2-C3-C4-C5 164°; C3-C4-C5-F6 -175°; C2-C3-C9-C10 67° | 0.025 |
| 4 | H14-N1-C2-C3 -67°; N1-C2-C3-C4 58°; C2-C3-C4-C5 58°; C3-C4-C5-F6 45°; C2-C3-C9-C10 89° | 0.028 |
| 5 | H14-N1-C2-C3 178°; N1-C2-C3-C4 -174°; C2-C3-C4-C5 168°; C3-C4-C5-F6 -54°; C2-C3-C9-C10 63° | 0.039 |

O=C(c1cccnn1)c1csc(OC(F)(F)F)c1S:

| conformer | shape | relative energy (eV) |
| --- | --- | --- |
| 1 | O1-C2-C3-C4 10°; O1-C2-C9-C10 -177°; S11-C12-O13-C14 80°; C12-O13-C14-F15 175°; C12-C18-S19-H24 -3° | 0.000 |
| 2 | O1-C2-C3-C4 16°; O1-C2-C9-C10 -164°; S11-C12-O13-C14 -84°; C12-O13-C14-F15 -56°; C12-C18-S19-H24 167° | 0.033 |
| 3 | O1-C2-C3-C4 -18°; O1-C2-C9-C10 168°; S11-C12-O13-C14 -80°; C12-O13-C14-F15 -55°; C12-C18-S19-H24 -173° | 0.035 |
| 4 | O1-C2-C3-C4 -19°; O1-C2-C9-C10 -38°; S11-C12-O13-C14 -87°; C12-O13-C14-F15 -55°; C12-C18-S19-H24 -111° | 0.139 |

COc1ccc(/C=N/O)c2cccc(C(=O)O[C@H]3CCCCN3)c12:

| conformer | shape | relative energy (eV) |
| --- | --- | --- |
| 1 | C1-O2-C3-C4 9°; C5-C6-C7-N8 -27°; C7-N8-O9-H31 177°; C13-C14-C15-O16 -87°; C14-C15-O17-C18 -175°; O17 on C18 axial | 0.000 |
| 2 | C1-O2-C3-C4 -10°; C5-C6-C7-N8 -180°; C7-N8-O9-H31 180°; C13-C14-C15-O16 -65°; C14-C15-O17-C18 -175°; O17 on C18 equatorial; hydrogen bond N23-H···O16 2.24 Å | 0.068 |
| 3 | C1-O2-C3-C4 -9°; C5-C6-C7-N8 -27°; C7-N8-O9-H31 178°; C13-C14-C15-O16 -70°; C14-C15-O17-C18 -176°; O17 on C18 equatorial; hydrogen bond N23-H···O16 2.26 Å | 0.095 |
| 4 | C1-O2-C3-C4 -10°; C5-C6-C7-N8 28°; C7-N8-O9-H31 -177°; C13-C14-C15-O16 -76°; C14-C15-O17-C18 -176°; O17 on C18 equatorial; hydrogen bond N23-H···O16 2.26 Å | 0.097 |
| 5 | C1-O2-C3-C4 -61°; C5-C6-C7-N8 27°; C7-N8-O9-H31 -178°; C13-C14-C15-O16 101°; C14-C15-O17-C18 175°; O17 on C18 equatorial | 0.292 |